Conformers, calculated (gas phase, atoms numbered as in the SMILES, hydrogens last, ±0.4 kJ/mol)

**C=C[C@@H](N[C@@H]1OCN[C@@]2(N)CCC[C@@]12F)c1ccncn1**

conformer	shape	energy above the lowest (kJ/mol)
1	C1-C2-C3-N4 4°; C2-C3-N4-C5 -152°; C3-N4-C5-O6 -57°; N8-C9-N10-H31 50°; C2-C3-C16-C17 94°; N4 on C5 equatorial; N10 on C9 equatorial; C11 on C9 axial; C13 on C14 equatorial; F15 on C14 axial	0.0
2	C1-C2-C3-N4 1°; C2-C3-N4-C5 -82°; C3-N4-C5-O6 -81°; N8-C9-N10-H31 175°; C2-C3-C16-C17 -126°; N4 on C5 axial; N10 on C9 axial; C11 on C9 equatorial; C13 on C14 axial; F15 on C14 equatorial	2.7
3	C1-C2-C3-N4 118°; C2-C3-N4-C5 -157°; C3-N4-C5-O6 -69°; N8-C9-N10-H31 52°; C2-C3-C16-C17 116°; N4 on C5 axial; N10 on C9 axial; C11 on C9 equatorial; C13 on C14 axial; F15 on C14 equatorial	6.0
4	C1-C2-C3-N4 120°; C2-C3-N4-C5 -75°; C3-N4-C5-O6 -60°; N8-C9-N10-H31 -67°; C2-C3-C16-C17 32°; N4 on C5 equatorial; N10 on C9 equatorial; C11 on C9 axial; C13 on C14 equatorial; F15 on C14 axial	13.3
5	C1-C2-C3-N4 126°; C2-C3-N4-C5 -138°; C3-N4-C5-O6 59°; N8-C9-N10-H31 52°; C2-C3-C16-C17 78°; N4 on C5 equatorial; N10 on C9 equatorial; C11 on C9 axial; C13 on C14 equatorial; F15 on C14 axial; hydrogen bond N4-H···N21 2.22 Å	19.7

**C=C[C@@H](N[C@@H]1OCN[C@@]2(N)CCC[C@]12F)c1ccncn1**

conformer	shape	energy above the lowest (kJ/mol)
1	C1-C2-C3-N4 118°; C2-C3-N4-C5 -77°; C3-N4-C5-O6 -59°; N8-C9-N10-H31 51°; C2-C3-C16-C17 29°; N4 on C5 axial; N10 on C9 axial; C11 on C9 equatorial; C13 on C14 equatorial; F15 on C14 axial; hydrogen bond N4-H···N10 2.18 Å	0.0
2	C1-C2-C3-N4 -3°; C2-C3-N4-C5 -88°; C3-N4-C5-O6 -63°; N8-C9-N10-H31 53°; C2-C3-C16-C17 153°; N4 on C5 axial; N10 on C9 axial; C11 on C9 equatorial; C13 on C14 equatorial; F15 on C14 axial; hydrogen bond N4-H···N10 2.16 Å	15.9
3	C1-C2-C3-N4 113°; C2-C3-N4-C5 -61°; C3-N4-C5-O6 -117°; N8-C9-N10-H31 157°; C2-C3-C16-C17 110°; N4 on C5 axial; N10 on C9 axial; C11 on C9 equatorial; C13 on C14 equatorial; F15 on C14 axial; hydrogen bond N4-H···N10 2.20 Å	18.6
4	C1-C2-C3-N4 120°; C2-C3-N4-C5 -75°; C3-N4-C5-O6 -60°; N8-C9-N10-H31 -42°; C2-C3-C16-C17 33°; hydrogen bond N10-H···O6 2.24 Å	20.9
5	C1-C2-C3-N4 4°; C2-C3-N4-C5 -154°; C3-N4-C5-O6 -55°; N8-C9-N10-H31 -44°; C2-C3-C16-C17 88°; hydrogen bond N10-H···O6 2.26 Å	23.6

**C=C[C@@H](N[C@@H]1OCN[C@]2(N)CCC[C@@]12F)c1ccncn1**

conformer	shape	energy above the lowest (kJ/mol)
1	C1-C2-C3-N4 120°; C2-C3-N4-C5 -76°; C3-N4-C5-O6 -62°; N8-C9-N10-H31 -168°; C2-C3-C16-C17 35°; N4 on C5 equatorial; N10 on C9 axial; C11 on C9 equatorial; C13 on C14 equatorial; F15 on C14 axial	0.0
2	C1-C2-C3-N4 126°; C2-C3-N4-C5 -152°; C3-N4-C5-O6 -58°; N8-C9-N10-H31 -169°; C2-C3-C16-C17 103°; N4 on C5 equatorial; N10 on C9 axial; C11 on C9 equatorial; C13 on C14 equatorial; F15 on C14 axial	6.5
3	C1-C2-C3-N4 114°; C2-C3-N4-C5 -56°; C3-N4-C5-O6 -69°; N8-C9-N10-H31 53°; C2-C3-C16-C17 105°; N4 on C5 equatorial; N10 on C9 axial; C11 on C9 equatorial; C13 on C14 equatorial; F15 on C14 axial	19.7
4	C1-C2-C3-N4 126°; C2-C3-N4-C5 -158°; C3-N4-C5-O6 -50°; N8-C9-N10-H31 65°; C2-C3-C16-C17 98°	20.8
5	C1-C2-C3-N4 116°; C2-C3-N4-C5 68°; C3-N4-C5-O6 -71°; N8-C9-N10-H31 -63°; C2-C3-C16-C17 33°; N4 on C5 equatorial; N10 on C9 axial; C11 on C9 equatorial; C13 on C14 equatorial; F15 on C14 axial	21.3